Proton affinities, calculated (gas phase, 298.15 K, from a machine-learned potential, ±0.02 eV)

**CC(CBr)N(C)C**

ion formed	atom	proton affinity (eV)
CC(CBr)[NH+](C)C	N	10.018

**CC(CBr)S(C)(=O)=O**

ion formed	atom	proton affinity (eV)
CC(CBr)S(C)(=O)=[OH+]	O	8.523

**CC(CC#N)C(C)(C)C**

ion formed	atom	proton affinity (eV)
CC(CC#[NH+])C(C)(C)C	N	8.423

**CC(CC#N)C(N)=O**

ion formed	atom	proton affinity (eV)
CC(CC#N)C(N)=[OH+]	O	8.926

**CC(CC#N)C1CC1**

ion formed	atom	proton affinity (eV)
CC(CC#[NH+])C1CC1	N	8.404

**CC(CC#N)Cc1ccccc1**

ion formed	atom	proton affinity (eV)
CC(CC#[NH+])Cc1ccccc1	N	8.617

**CC(CC(=O)O)C(=O)OO**

ion formed	atom	proton affinity (eV)
CC(CC(=O)O)C(=[OH+])OO	O	8.808

**CC(CC(=O)O)C(C)(C)C**

ion formed	atom	proton affinity (eV)
CC(CC(O)=[OH+])C(C)(C)C	O	8.486

**CC(CC(=O)O)C(F)(F)F**

ion formed	atom	proton affinity (eV)
CC(CC(O)=[OH+])C(F)(F)F	O	8.197

**CC(CC(=O)O)N(C)C**

ion formed	atom	proton affinity (eV)
CC(CC(=O)O)[NH+](C)C	N	10.168

**CC(CC(=O)O)OP(=O)(O)O**

ion formed	atom	proton affinity (eV)
CC(CC(=O)O)OP(O)(O)=[OH+]	O	9.328

**CC(CC(=O)O)OS(C)(=O)=O**

ion formed	atom	proton affinity (eV)
CC(CC(O)=[OH+])OS(C)(=O)=O	O	8.920
CC(CC(=O)O)OS(C)(=O)=[OH+]	O	8.906